Relaxed molecules, computed positions (Å). Atoms in the order of the SMILES, hydrogens last

**O=C(O)N(CCO)c1ccc(C(F)(F)F)cc1**

atom  x (Å)   y (Å)   z (Å)
O1    -3.153  -0.602  1.878
C2    -1.959  -0.539  1.673
O3    -1.045  -0.991  2.558
N4    -1.406  -0.038  0.537
C5    -2.347  0.411   -0.491
C6    -3.078  -0.711  -1.193
O7    -2.140  -1.456  -1.959
C8    -0.009  0.148   0.347
C9    0.762   0.794   1.310
C10   2.118   0.999   1.092
C11   2.700   0.577   -0.095
C12   4.154   0.806   -0.367
F13   4.783   -0.333  -0.687
F14   4.792   1.329   0.684
F15   4.341   1.644   -1.398
C16   1.928   -0.055  -1.066
C17   0.577   -0.276  -0.845
H18   -1.566  -1.339  3.290
H19   -1.779  0.992   -1.214
H20   -3.086  1.061   -0.022
H21   -3.836  -0.265  -1.842
H22   -3.574  -1.340  -0.455
H23   -2.552  -2.277  -2.232
H24   0.305   1.132   2.227
H25   2.715   1.497   1.841
H26   2.384   -0.386  -1.989
H27   -0.030  -0.783  -1.581

**Sc1cccnc1[C@H]1CO1**

atom  x (Å)   y (Å)   z (Å)
S1    1.769   -1.382  -1.489
C2    0.864   0.007   -0.886
C3    0.949   1.214   -1.572
C4    0.271   2.317   -1.074
C5    -0.486  2.166   0.079
N6    -0.584  1.013   0.746
C7    0.088   -0.042  0.281
C8    -0.006  -1.303  1.064
C9    -1.279  -1.737  1.619
O10   -0.748  -2.370  0.444
H11   0.881   -2.314  -1.122
H12   1.528   1.278   -2.483
H13   0.313   3.271   -1.579
H14   -1.039  3.000   0.491
H15   0.915   -1.638  1.531
H16   -1.290  -2.364  2.499
H17   -2.148  -1.117  1.450

**N#C[C@H](O)/C=C\CCl**

atom  x (Å)   y (Å)   z (Å)
N1    0.737   -0.254  -2.592
C2    -0.104  -0.287  -1.800
C3    -1.179  -0.337  -0.784
O4    -1.853  0.899   -0.684
C5    -0.694  -0.831  0.559
C6    0.432   -0.485  1.191
C7    1.508   0.417   0.675
Cl8   0.940   2.129   0.601
H9    -1.919  -1.039  -1.164
H10   -1.242  1.529   -0.285
H11   -1.396  -1.466  1.082
H12   0.577   -0.869  2.192
H13   1.828   0.170   -0.332
H14   2.363   0.424   1.340

**O=[N+]([O-])c1ccc(/C=C/C=C\C=C\CCO)cc1**

atom  x (Å)   y (Å)   z (Å)
O1    -0.429  -5.788  -4.598
N2    -0.778  -5.361  -3.507
O3    -1.447  -5.987  -2.696
C4    -0.368  -4.002  -3.145
C5    0.398   -3.272  -4.039
C6    0.780   -1.987  -3.684
C7    0.413   -1.431  -2.453
C8    0.866   -0.079  -2.133
C9    0.733   0.548   -0.947
C10   1.227   1.883   -0.716
C11   1.150   2.568   0.447
C12   0.549   2.103   1.680
C13   0.517   2.842   2.799
C14   -0.103  2.404   4.085
C15   -1.278  3.286   4.467
O16   -1.765  2.827   5.719
C17   -0.369  -2.200  -1.580
C18   -0.761  -3.484  -1.918
H19   0.681   -3.710  -4.983
H20   1.380   -1.404  -4.369
H21   1.373   0.447   -2.935
H22   0.249   0.036   -0.125
H23   1.708   2.366   -1.560
H24   1.573   3.566   0.475
H25   0.109   1.113   1.703
H26   0.959   3.835   2.778
H27   0.628   2.451   4.895
H28   -0.445  1.371   4.010
H29   -0.951  4.328   4.536
H30   -2.052  3.223   3.697
H31   -2.502  3.379   5.980
H32   -0.682  -1.793  -0.630
H33   -1.364  -4.084  -1.255